# Computed conformers of C[C@]1(OC(F)(F)F)C[C@H](S(C)(=O)=O)[C@](S)([Si](C)(C)C)C1 (isolated molecules, atoms numbered as in the SMILES, hydrogens last, ±0.4 kJ/mol)

conformer	shape	energy above the lowest (kJ/mol)
1	C1-C2-O3-C4 43°; C2-O3-C4-F5 45°; C8-C9-S10-C11 70°; C9-C14-S15-H30 -63°; C9-C14-Si16-C17 -172°	0.00
2	C1-C2-O3-C4 42°; C2-O3-C4-F5 45°; C8-C9-S10-C11 169°; C9-C14-S15-H30 59°; C9-C14-Si16-C17 -172°	3.02
3	C1-C2-O3-C4 -47°; C2-O3-C4-F5 79°; C8-C9-S10-C11 60°; C9-C14-S15-H30 80°; C9-C14-Si16-C17 60°	4.78
4	C1-C2-O3-C4 81°; C2-O3-C4-F5 -37°; C8-C9-S10-C11 174°; C9-C14-S15-H30 61°; C9-C14-Si16-C17 -171°	5.09
5	C1-C2-O3-C4 43°; C2-O3-C4-F5 165°; C8-C9-S10-C11 61°; C9-C14-S15-H30 74°; C9-C14-Si16-C17 179°	5.91